Calculated electron affinities of radicals (gas phase, 298.15 K, ±1.9 kJ/mol):

radical,anion,electron affinity (kJ/mol)
C=CC[N]C=CC=O,C=CC[N-]C=CC=O,246.9